Tautomers, calculated (isolated molecules, 298.15 K, machine-learned potential, ±0.02 eV)

tautomer A: tautomer B; ΔH (A to B) (eV); ΔG (A to B) (eV)
- CC(O)=NCC(=N)OCC1CO1: CC(=O)NCC(=N)OCC1CO1; -0.516; -0.506
- C=C(O)NCC(=N)OCC1CO1: CC(=O)NCC(=N)OCC1CO1; -1.077; -1.101